## Reaction thermochemistry (computed, gas phase, 298.15 K, ±3 kJ/mol)

{"reaction": "CCNC(=O)CC + FC(F)F (fluoroform) → CCNC(=O)CC(F)(F)F + C (methane)", "heat_of_reaction_kj_per_mol": -30}
{"reaction": "CCN (ethylamine) + O=C(O)CC(F)(F)F → CCNC(=O)CC(F)(F)F + O (water)", "heat_of_reaction_kj_per_mol": -36}
{"reaction": "CCNC(=O)C(Cl)C(F)(F)F + Cl (hydrogen chloride) → CCNC(=O)CC(F)(F)F + ClCl (chlorine)", "heat_of_reaction_kj_per_mol": 97}
{"reaction": "O=C(CC(F)(F)F)NCCCl + Cl (hydrogen chloride) → CCNC(=O)CC(F)(F)F + ClCl (chlorine)", "heat_of_reaction_kj_per_mol": 121}